## Calculated conformers (gas phase, atoms numbered as in the SMILES, hydrogens last, ±0.1 kcal/mol)

### CCO[C@@H]1[C@@H](OC)N[C@H]2CCC[C@]21OC

conformer,shape,energy above the lowest (kcal/mol)
1,C1-C2-O3-C4 180°; C2-O3-C4-C5 -168°; C4-C5-O6-C7 -76°; C12-C13-O14-C15 -168°,0.00
2,C1-C2-O3-C4 170°; C2-O3-C4-C5 54°; C4-C5-O6-C7 -175°; C12-C13-O14-C15 64°,0.00
3,C1-C2-O3-C4 -179°; C2-O3-C4-C5 -71°; C4-C5-O6-C7 -167°; C12-C13-O14-C15 58°,1.21
4,C1-C2-O3-C4 75°; C2-O3-C4-C5 -171°; C4-C5-O6-C7 -76°; C12-C13-O14-C15 -169°,1.32
5,C1-C2-O3-C4 -83°; C2-O3-C4-C5 -84°; C4-C5-O6-C7 -83°; C12-C13-O14-C15 64°,1.93

### Cc1ccc([C@@H]2C(=O)NC(=O)[C@@H]2O)cc1

conformer,shape,energy above the lowest (kcal/mol)
1,C4-C5-C6-C7 69°; C10-C12-O13-H24 31°,0.00
2,C4-C5-C6-C7 -154°; C10-C12-O13-H24 -66°,0.56
3,C4-C5-C6-C7 32°; C10-C12-O13-H24 -66°,0.57
4,C4-C5-C6-C7 -136°; C10-C12-O13-H24 58°,0.91
5,C4-C5-C6-C7 -138°; C10-C12-O13-H24 57°,0.93

### C#CCC[C@@H](Br)CC#N

conformer,shape,energy above the lowest (kcal/mol)
1,C2-C3-C4-C5 58°; C3-C4-C5-Br6 64°; C4-C5-C7-C8 63°,0.00
2,C2-C3-C4-C5 59°; C3-C4-C5-Br6 65°; C4-C5-C7-C8 -54°,0.29
3,C2-C3-C4-C5 -53°; C3-C4-C5-Br6 -179°; C4-C5-C7-C8 -50°,0.50
4,C2-C3-C4-C5 180°; C3-C4-C5-Br6 66°; C4-C5-C7-C8 64°,0.94
5,C2-C3-C4-C5 -75°; C3-C4-C5-Br6 -61°; C4-C5-C7-C8 61°,1.29

17
C#CCC[C@@H](Br)CC#N conformer 1, 0.00 kcal/mol
C -1.781 -2.540 0.266
C -1.433 -1.554 0.864
C -0.976 -0.346 1.548
C 0.219 0.296 0.843
C -0.054 0.676 -0.598
Br -1.430 2.062 -0.689
C 1.177 1.222 -1.317
C 2.231 0.207 -1.390
N 3.045 -0.612 -1.430
H -2.099 -3.415 -0.246
H -0.693 -0.596 2.570
H -1.798 0.368 1.607
H 1.052 -0.411 0.840
H 0.535 1.182 1.396
H -0.473 -0.165 -1.145
H 1.562 2.095 -0.791
H 0.917 1.530 -2.328

17
C#CCC[C@@H](Br)CC#N conformer 2, 0.29 kcal/mol
C -1.053 3.007 0.774
C -0.404 2.062 1.146
C 0.367 0.889 1.556
C 0.021 -0.347 0.726
C 0.257 -0.165 -0.760
Br 2.161 0.086 -1.125
C -0.261 -1.331 -1.595
C 0.267 -2.623 -1.155
N 0.667 -3.641 -0.782
H -1.614 3.854 0.467
H 0.172 0.680 2.607
H 1.431 1.107 1.462
H 0.596 -1.201 1.084
H -1.039 -0.582 0.859
H -0.209 0.752 -1.112
H -0.012 -1.187 -2.644
H -1.349 -1.362 -1.508

17
C#CCC[C@@H](Br)CC#N conformer 3, 0.50 kcal/mol
C -2.601 0.438 -1.438
C -1.739 -0.320 -1.071
C -0.677 -1.203 -0.591
C -0.192 -0.837 0.818
C 0.203 0.624 0.937
Br 0.842 0.961 2.749
C 1.259 1.075 -0.068
C 2.424 0.189 -0.095
N 3.317 -0.543 -0.128
H -3.370 1.090 -1.773
H 0.157 -1.179 -1.295
H -1.039 -2.231 -0.580
H -0.979 -1.040 1.542
H 0.663 -1.464 1.071
H -0.665 1.267 0.826
H 1.586 2.087 0.159
H 0.813 1.086 -1.064

17
C#CCC[C@@H](Br)CC#N conformer 4, 0.94 kcal/mol
C 2.869 -1.050 2.176
C 2.273 -0.861 1.146
C 1.513 -0.629 -0.079
C 0.083 -0.186 0.224
C -0.740 0.073 -1.021
Br -1.016 -1.584 -2.019
C -2.122 0.644 -0.713
C -2.011 1.966 -0.094
N -1.887 3.010 0.388
H 3.403 -1.217 3.077
H 2.015 0.135 -0.676
H 1.500 -1.543 -0.674
H -0.416 -0.936 0.839
H 0.114 0.741 0.802
H -0.212 0.725 -1.713
H -2.707 0.734 -1.627
H -2.658 -0.023 -0.038

### CN(/C=C/F)CC(=O)O

conformer,shape,energy above the lowest (kcal/mol)
1,C1-N2-C3-C4 -5°; C1-N2-C6-C7 -68°; N2-C6-C7-O8 6°; C6-C7-O9-H17 -179°,0.00
2,C1-N2-C3-C4 -148°; C1-N2-C6-C7 72°; N2-C6-C7-O8 -18°; C6-C7-O9-H17 177°,0.55
3,C1-N2-C3-C4 6°; C1-N2-C6-C7 -78°; N2-C6-C7-O8 159°; C6-C7-O9-H17 4°,0.81
4,C1-N2-C3-C4 -150°; C1-N2-C6-C7 81°; N2-C6-C7-O8 141°; C6-C7-O9-H17 180°,1.00

17
CN(/C=C/F)CC(=O)O conformer 1, 0.00 kcal/mol
C -0.855 0.520 1.335
N -0.762 0.284 -0.090
C -0.044 1.219 -0.830
C 0.478 2.350 -0.359
F 1.054 3.220 -1.217
C -0.588 -1.083 -0.496
C 0.751 -1.696 -0.129
O 1.605 -1.177 0.536
O 0.865 -2.937 -0.646
H 0.121 0.503 1.829
H -1.323 1.489 1.503
H -1.489 -0.247 1.778
H 0.042 1.009 -1.888
H 0.492 2.689 0.663
H -1.365 -1.702 -0.045
H -0.708 -1.167 -1.576
H 1.725 -3.274 -0.367

17
CN(/C=C/F)CC(=O)O conformer 2, 0.55 kcal/mol
C -0.219 -0.277 1.974
N -0.122 -0.740 0.599
C 1.162 -1.006 0.136
C 1.598 -0.864 -1.116
F 2.845 -1.279 -1.431
C -1.031 -0.144 -0.334
C -0.718 1.298 -0.702
O -0.009 2.044 -0.085
O -1.379 1.660 -1.820
H 0.385 -0.925 2.605
H 0.115 0.755 2.097
H -1.256 -0.357 2.298
H 1.841 -1.412 0.873
H 1.066 -0.461 -1.962
H -1.067 -0.735 -1.249
H -2.037 -0.149 0.089
H -1.173 2.592 -1.971

17
CN(/C=C/F)CC(=O)O conformer 3, 0.81 kcal/mol
C -0.048 -1.216 0.707
N -0.120 0.124 0.145
C -1.368 0.478 -0.391
C -2.476 -0.256 -0.326
F -3.629 0.247 -0.807
C 1.002 0.415 -0.737
C 2.261 0.759 0.048
O 3.361 0.676 -0.416
O 2.029 1.206 1.290
H -0.771 -1.314 1.514
H 0.948 -1.378 1.114
H -0.249 -1.984 -0.048
H -1.415 1.453 -0.856
H -2.589 -1.239 0.100
H 1.234 -0.406 -1.419
H 0.762 1.290 -1.342
H 1.067 1.145 1.423

17
CN(/C=C/F)CC(=O)O conformer 4, 1.00 kcal/mol
C -0.772 -1.759 0.302
N -0.260 -0.695 -0.544
C 1.121 -0.646 -0.692
C 1.851 0.449 -0.912
F 3.177 0.315 -1.143
C -0.945 0.566 -0.508
C -0.602 1.496 0.649
O -0.487 2.688 0.549
O -0.473 0.840 1.817
H -0.311 -2.698 -0.001
H -1.847 -1.844 0.148
H -0.580 -1.594 1.364
H 1.623 -1.604 -0.666
H 1.517 1.472 -0.959
H -0.738 1.125 -1.420
H -2.019 0.381 -0.462
H -0.255 1.509 2.480

### CN(/C=C\F)CC(=O)O

conformer,shape,energy above the lowest (kcal/mol)
1,C1-N2-C3-C4 -152°; C1-N2-C6-C7 74°; N2-C6-C7-O8 -7°; C6-C7-O9-H17 180°,0.00
2,C1-N2-C3-C4 15°; C1-N2-C6-C7 70°; N2-C6-C7-O8 2°; C6-C7-O9-H17 -180°,1.18
3,C1-N2-C3-C4 -150°; C1-N2-C6-C7 76°; N2-C6-C7-O8 177°; C6-C7-O9-H17 179°,1.34
4,C1-N2-C3-C4 11°; C1-N2-C6-C7 81°; N2-C6-C7-O8 114°; C6-C7-O9-H17 177°,2.50

17
CN(/C=C\F)CC(=O)O conformer 1, 0.00 kcal/mol
C 1.685 0.655 -0.802
N 0.319 0.160 -0.867
C -0.667 1.135 -0.855
C -1.925 1.094 -0.415
F -2.467 0.020 0.209
C 0.087 -1.076 -0.172
C 0.059 -0.949 1.338
O 0.319 0.042 1.964
O -0.286 -2.119 1.910
H 2.362 -0.138 -1.116
H 1.964 0.988 0.201
H 1.795 1.487 -1.495
H -0.378 2.066 -1.320
H -2.616 1.911 -0.529
H 0.882 -1.779 -0.427
H -0.851 -1.525 -0.489
H -0.282 -1.970 2.864

17
CN(/C=C\F)CC(=O)O conformer 2, 1.18 kcal/mol
C 0.654 1.425 0.548
N -0.055 0.170 0.749
C 0.671 -1.008 0.844
C 1.972 -1.214 1.054
F 2.887 -0.227 1.169
C -1.304 0.060 0.050
C -1.181 -0.063 -1.459
O -0.156 -0.116 -2.079
O -2.401 -0.110 -2.034
H -0.071 2.235 0.599
H 1.165 1.462 -0.416
H 1.382 1.565 1.340
H 0.078 -1.911 0.788
H 2.393 -2.198 1.166
H -1.923 0.933 0.261
H -1.859 -0.809 0.405
H -2.254 -0.194 -2.984

17
CN(/C=C\F)CC(=O)O conformer 3, 1.34 kcal/mol
C -0.944 -1.522 -0.689
N -0.128 -0.832 0.294
C -0.818 -0.117 1.258
C -0.480 0.986 1.927
F 0.660 1.679 1.693
C 1.151 -0.362 -0.168
C 1.181 0.883 -1.039
O 2.198 1.390 -1.428
O -0.042 1.353 -1.345
H -1.774 -2.011 -0.183
H -0.342 -2.290 -1.173
H -1.344 -0.851 -1.453
H -1.767 -0.551 1.542
H -1.079 1.406 2.716
H 1.804 -0.155 0.676
H 1.622 -1.154 -0.751
H 0.102 2.147 -1.876

17
CN(/C=C\F)CC(=O)O conformer 4, 2.50 kcal/mol
C 1.063 -1.096 0.591
N 0.770 0.071 -0.227
C 0.452 1.269 0.399
C 0.544 1.633 1.679
F 0.961 0.819 2.673
C 0.029 -0.168 -1.450
C -1.468 -0.304 -1.236
O -2.296 0.467 -1.644
O -1.776 -1.386 -0.493
H 1.884 -0.867 1.261
H 1.365 -1.907 -0.069
H 0.205 -1.426 1.181
H 0.102 2.045 -0.268
H 0.316 2.630 2.015
H 0.174 0.665 -2.134
H 0.408 -1.078 -1.913
H -2.733 -1.366 -0.366

### COc1ccc(/C=C\N(C)CC(F)F)cc1

conformer,shape,energy above the lowest (kcal/mol)
1,C1-O2-C3-C4 -180°; C5-C6-C7-C8 -143°; C7-C8-N9-C10 -178°; C8-N9-C11-C12 -141°; N9-C11-C12-F13 176°,0.00
2,C1-O2-C3-C4 -2°; C5-C6-C7-C8 152°; C7-C8-N9-C10 171°; C8-N9-C11-C12 -60°; N9-C11-C12-F13 -65°,0.09
3,C1-O2-C3-C4 179°; C5-C6-C7-C8 -46°; C7-C8-N9-C10 -177°; C8-N9-C11-C12 -54°; N9-C11-C12-F13 -62°,0.15
4,C1-O2-C3-C4 -2°; C5-C6-C7-C8 45°; C7-C8-N9-C10 176°; C8-N9-C11-C12 54°; N9-C11-C12-F13 61°,0.18
5,C1-O2-C3-C4 0°; C5-C6-C7-C8 44°; C7-C8-N9-C10 19°; C8-N9-C11-C12 84°; N9-C11-C12-F13 64°,0.24